Calculated bond dissociation enthalpies (isolated molecules, 298.15 K, ±0.03 eV)

**C=CC(SC=CC1CC1)c1ccc(OC)cc1**

bond: radicals formed, bond dissociation enthalpy (eV)
C-H: C=CC(SC=CC1CC1)c1c[c]c(OC)cc1 + [H] (hydrogen atom), 4.878
C-H: C=CC(SC=CC1CC1)c1[c]cc(OC)cc1 + [H] (hydrogen atom), 4.877
C-H: [CH]=CC(SC=CC1CC1)c1ccc(OC)cc1 + [H] (hydrogen atom), 4.836
C-C: [CH]=CSC(C=C)c1ccc(OC)cc1 + [CH]1CC1, 4.826
C-H: C=[C]C(SC=CC1CC1)c1ccc(OC)cc1 + [H] (hydrogen atom), 4.742
C-H: C=CC(SC=CC1[CH]C1)c1ccc(OC)cc1 + [H] (hydrogen atom), 4.708
C-H: C=CC(SC=[C]C1CC1)c1ccc(OC)cc1 + [H] (hydrogen atom), 4.678
C-H: C=CC(S[C]=CC1CC1)c1ccc(OC)cc1 + [H] (hydrogen atom), 4.489
C-O: C=CC(SC=CC1CC1)c1cc[c]cc1 + C[O] (methoxy radical), 4.419
C-H: [CH2]Oc1ccc(C(C=C)SC=CC2CC2)cc1 + [H] (hydrogen atom), 4.230
C-H: C=CC(SC=C[C]1CC1)c1ccc(OC)cc1 + [H] (hydrogen atom), 4.053
C-S: C=CC([S])c1ccc(OC)cc1 + [CH]=CC1CC1, 3.779
C-C: C=C[CH]SC=CC1CC1 + COc1cc[c]cc1, 3.711
C-C: [CH]=C (vinyl radical) + COc1ccc([CH]SC=CC2CC2)cc1, 3.643
C-H: C=C[C](SC=CC1CC1)c1ccc(OC)cc1 + [H] (hydrogen atom), 3.345
C-O: C=CC(SC=CC1CC1)c1ccc([O])cc1 + [CH3] (methyl radical), 2.793
C-S: C=C[CH]c1ccc(OC)cc1 + [S]C=CC1CC1, 1.934

**CC#CN1C(=O)CC(=O)NC1=O**

C-N: [C]#CC + O=C1CC(=O)NC(=O)[N]1, 5.560
C-C: [CH3] (methyl radical) + [C]#CN1C(=O)CC(=O)NC1=O, 5.388
N-H: CC#CN1C(=O)CC(=O)[N]C1=O + [H] (hydrogen atom), 5.164
C-H: CC#CN1C(=O)[CH]C(=O)NC1=O + [H] (hydrogen atom), 3.954
C-H: [CH2]C#CN1C(=O)CC(=O)NC1=O + [H] (hydrogen atom), 3.949

**c1ccc(-c2cccc(-c3ccccc3)n2)cc1**

C-C: [c]1ccccc1 (phenyl radical) + [c]1cccc(-c2ccccc2)n1, 4.943
C-H: [c]1ccc(-c2cccc(-c3ccccc3)n2)cc1 + [H] (hydrogen atom), 4.891
C-H: [c]1cccc(-c2cccc(-c3ccccc3)n2)c1 + [H] (hydrogen atom), 4.876
C-H: [c]1ccc(-c2ccccc2)nc1-c1ccccc1 + [H] (hydrogen atom), 4.864
C-H: [c]1cc(-c2ccccc2)nc(-c2ccccc2)c1 + [H] (hydrogen atom), 4.855
C-H: [c]1ccccc1-c1cccc(-c2ccccc2)n1 + [H] (hydrogen atom), 4.833

**C#CCCCCSC**

C-H: [C]#CCCCCSC + [H] (hydrogen atom), 5.767
C-C: [C]#C + [CH2]CCCSC, 5.450
C-H: C#CC[CH]CCSC + [H] (hydrogen atom), 4.373
C-H: C#CCC[CH]CSC + [H] (hydrogen atom), 4.237
C-H: C#CCCCCS[CH2] + [H] (hydrogen atom), 4.048
C-H: C#CCCC[CH]SC + [H] (hydrogen atom), 4.021
C-C: C#CC[CH2] + [CH2]CSC, 3.883
C-H: C#C[CH]CCCSC + [H] (hydrogen atom), 3.858
C-C: C#CCC[CH2] + [CH2]SC, 3.555
C-C: C#C[CH2] + [CH2]CCSC, 3.423
C-S: C#CCCCC[S] + [CH3] (methyl radical), 3.182
C-S: C#CCCC[CH2] + C[S], 3.169

**O=C(O)C=Cc1ccccc1**

C-C: [CH]=CC(=O)O + [c]1ccccc1 (phenyl radical), 5.149
C-H: O=C(O)C=Cc1cc[c]cc1 + [H] (hydrogen atom), 4.900
C-H: O=C(O)C=Cc1c[c]ccc1 + [H] (hydrogen atom), 4.891
C-H: O=C(O)[C]=Cc1ccccc1 + [H] (hydrogen atom), 4.882
C-H: O=C(O)C=Cc1[c]cccc1 + [H] (hydrogen atom), 4.871
O-H: [O]C(=O)C=Cc1ccccc1 + [H] (hydrogen atom), 4.751
C-O: O=[C]C=Cc1ccccc1 + [OH] (hydroxyl radical), 4.709
C-C: O=[C]O + [CH]=Cc1ccccc1, 4.584
C-H: O=C(O)C=[C]c1ccccc1 + [H] (hydrogen atom), 4.578

**C=CC(OC=CO)c1ccc(C(F)(F)F)cc1**

C-F: C=CC(OC=CO)c1ccc([C](F)F)cc1 + [F] (fluorine atom), 5.159
C-H: C=CC(OC=CO)c1c[c]c(C(F)(F)F)cc1 + [H] (hydrogen atom), 4.955
C-H: C=CC(OC=CO)c1[c]cc(C(F)(F)F)cc1 + [H] (hydrogen atom), 4.920
C-H: C=CC(OC=[C]O)c1ccc(C(F)(F)F)cc1 + [H] (hydrogen atom), 4.879
C-H: C=CC(O[C]=CO)c1ccc(C(F)(F)F)cc1 + [H] (hydrogen atom), 4.858
C-H: [CH]=CC(OC=CO)c1ccc(C(F)(F)F)cc1 + [H] (hydrogen atom), 4.834
C-C: C=CC(OC=CO)c1cc[c]cc1 + F[C](F)F, 4.794
C-H: C=[C]C(OC=CO)c1ccc(C(F)(F)F)cc1 + [H] (hydrogen atom), 4.748
C-O: [CH]=COC(C=C)c1ccc(C(F)(F)F)cc1 + [OH] (hydroxyl radical), 4.691
C-O: C=CC([O])c1ccc(C(F)(F)F)cc1 + [CH]=CO, 4.376
C-C: C=C[CH]OC=CO + FC(F)(F)c1cc[c]cc1, 3.704
C-C: [CH]=C (vinyl radical) + OC=CO[CH]c1ccc(C(F)(F)F)cc1, 3.694
C-H: C=C[C](OC=CO)c1ccc(C(F)(F)F)cc1 + [H] (hydrogen atom), 3.431
O-H: C=CC(OC=C[O])c1ccc(C(F)(F)F)cc1 + [H] (hydrogen atom), 3.378
C-O: C=C[CH]c1ccc(C(F)(F)F)cc1 + [O]C=CO, 1.324

**CC(=O)CCc1cccc(Cc2ccccc2)c1**

C-H: CC(=O)CCc1cccc(Cc2cc[c]cc2)c1 + [H] (hydrogen atom), 4.893
C-H: CC(=O)CCc1cc[c]c(Cc2ccccc2)c1 + [H] (hydrogen atom), 4.893
C-H: CC(=O)CCc1[c]c(Cc2ccccc2)ccc1 + [H] (hydrogen atom), 4.891
C-H: CC(=O)CCc1[c]ccc(Cc2ccccc2)c1 + [H] (hydrogen atom), 4.890
C-H: CC(=O)CCc1cccc(Cc2[c]cccc2)c1 + [H] (hydrogen atom), 4.889
C-H: CC(=O)CCc1cccc(Cc2c[c]ccc2)c1 + [H] (hydrogen atom), 4.887
C-H: CC(=O)CCc1c[c]cc(Cc2ccccc2)c1 + [H] (hydrogen atom), 4.872
C-C: [CH2]CC(C)=O + [c]1cccc(Cc2ccccc2)c1, 4.522
C-H: [CH2]C(=O)CCc1cccc(Cc2ccccc2)c1 + [H] (hydrogen atom), 4.159
C-H: CC(=O)[CH]Cc1cccc(Cc2ccccc2)c1 + [H] (hydrogen atom), 4.016
C-C: [CH2]c1cccc(CCC(C)=O)c1 + [c]1ccccc1 (phenyl radical), 3.979
C-C: CC(=O)CCc1c[c]ccc1 + [CH2]c1ccccc1 (benzyl radical), 3.978
C-H: CC(=O)C[CH]c1cccc(Cc2ccccc2)c1 + [H] (hydrogen atom), 3.883
C-C: C[C]=O (acetyl radical) + [CH2]Cc1cccc(Cc2ccccc2)c1, 3.719
C-C: [CH3] (methyl radical) + O=[C]CCc1cccc(Cc2ccccc2)c1, 3.711
C-H: CC(=O)CCc1cccc([CH]c2ccccc2)c1 + [H] (hydrogen atom), 3.662
C-C: [CH2]C(C)=O + [CH2]c1cccc(Cc2ccccc2)c1, 3.191

**C=C(C)CC(CN)OC**

C-H: [CH]=C(C)CC(CN)OC + [H] (hydrogen atom), 4.843
N-H: C=C(C)CC(C[NH])OC + [H] (hydrogen atom), 4.332
C-C: C=[C]CC(CN)OC + [CH3] (methyl radical), 4.288
C-C: C=[C]C + [CH2]C(CN)OC, 4.235
C-H: [CH2]OC(CN)CC(=C)C + [H] (hydrogen atom), 4.135
C-H: C=C(C)C[C](CN)OC + [H] (hydrogen atom), 4.121
C-H: C=C(C)CC([CH]N)OC + [H] (hydrogen atom), 3.946
C-H: [CH2]C(=C)CC(CN)OC + [H] (hydrogen atom), 3.814
C-N: [CH2]C(CC(=C)C)OC + [NH2] (amino radical), 3.755
C-O: C=C(C)C[CH]CN + C[O] (methoxy radical), 3.750
C-H: C=C(C)[CH]C(CN)OC + [H] (hydrogen atom), 3.737
C-O: C=C(C)CC([O])CN + [CH3] (methyl radical), 3.604
C-C: C=C(C)C[CH]OC + [CH2]N, 3.409
C-C: [CH2]C(=C)C + CO[CH]CN, 3.134